Geometry, computed (gas phase, Å, at the energy minimum)

22
C9H10FNO
C 0.387 -0.499 0.024
H 0.948 2.926 -0.096
C 0.708 -3.157 -0.653
H -0.306 -0.234 -1.988
C 0.064 -0.941 -1.258
C -1.000 1.540 0.214
F 0.860 -4.452 -0.982
H -1.020 2.823 -1.488
N 0.292 0.875 0.343
C -0.435 1.260 1.554
H 0.014 2.062 2.121
H -1.774 3.520 -0.050
O 0.247 3.586 -0.039
H -0.026 -2.638 -2.591
C 0.877 -1.408 0.960
C 0.222 -2.278 -1.604
H -0.888 0.458 2.123
C -0.938 2.915 -0.399
C 1.041 -2.747 0.624
H 1.418 -3.464 1.336
H -1.831 0.916 -0.100
H 1.138 -1.062 1.950

Structure: OC[C@@H]1CN1c1ccc(F)cc1

23
C11H7N3O2
C 1.363 -0.024 -1.107
C 0.127 -0.162 2.538
C 0.534 1.017 -1.842
N -0.721 2.639 0.737
C 1.580 -1.658 0.711
N -2.872 -0.173 -1.691
H 0.914 1.045 -2.862
O 2.295 -0.540 -1.683
C 1.372 -2.142 1.994
H 0.684 2.002 -1.399
H 1.775 -3.103 2.276
H -3.859 1.552 -2.439
C 1.059 -0.429 0.308
H 0.480 -1.761 3.913
O -1.779 1.651 -2.290
C 0.645 -1.391 2.912
N -1.499 -0.383 -1.486
C -2.970 1.020 -2.155
H -0.436 0.438 3.238
H 2.147 -2.227 -0.010
C -0.916 0.707 -1.846
C 0.323 0.320 1.240
C -0.248 1.602 0.942

Structure: N#Cc1ccccc1C(=O)Cc1nnco1

23
C6H12O4Si
C 1.721 -1.000 0.434
C -2.953 0.020 1.447
H -2.450 -0.427 2.309
O 2.578 -1.316 1.199
H 2.877 -2.887 -2.557
O -2.018 0.591 0.558
C -0.256 2.102 0.165
H -3.489 -0.750 0.901
H 1.324 -1.275 -3.401
H -1.916 2.431 1.493
O 0.816 0.771 -1.527
H 0.406 2.832 0.632
H 1.289 -2.869 -0.361
O 1.109 0.245 0.652
C 1.196 -1.833 -0.681
H 3.246 -0.574 -2.089
Si 2.209 -1.600 -2.274
C -1.265 1.608 1.179
H -0.749 2.567 -0.685
H -0.756 1.215 2.064
H 0.155 -1.601 -0.894
C 0.587 0.978 -0.367
H -3.664 0.771 1.803

Structure: COCCC(=O)OC(=O)C[SiH3]

48
C16H28O3S
C -0.388 0.317 0.993
C 1.738 2.199 -0.335
H -0.723 3.058 -3.745
H 1.328 -2.068 3.566
C -1.906 0.423 0.977
C -0.565 -2.243 0.893
H 0.033 1.107 1.623
H -3.634 -0.684 0.330
H -2.515 -2.925 0.295
H 1.525 3.261 -4.434
H -0.679 -4.354 1.301
H -0.436 3.789 -2.186
H 3.280 4.282 -2.880
H 1.438 -1.258 -0.723
C -2.548 -0.760 0.261
H -0.398 2.397 -0.338
H -2.301 -0.716 -0.800
H 2.938 2.580 -2.656
H -0.792 1.162 -2.445
C -2.091 -2.090 0.861
C 0.236 -2.048 3.680
H 2.488 1.501 -0.712
C 0.131 1.722 -2.293
C -0.059 -2.430 -0.549
C 0.357 1.744 -0.788
H -2.240 0.456 2.016
H 0.922 -3.655 1.499
H -2.205 1.364 0.510
H -2.481 -2.167 1.877
H 0.001 -1.857 4.725
H 1.785 2.179 0.754
C -0.141 -3.486 1.691
H -0.608 -1.788 -1.236
C 2.507 3.578 -2.575
C -0.365 -3.349 3.192
H 0.089 -4.188 3.722
H -1.431 -3.355 3.428
H 1.104 4.780 -3.671
O 1.334 -2.215 -0.704
C 1.282 3.722 -3.473
H 1.156 -1.084 1.494
C 0.064 -1.014 1.575
H 0.925 1.142 -2.775
O 0.166 0.408 -0.321
S 2.218 3.871 -0.814
H -0.246 -3.466 -0.835
C -0.006 3.111 -2.925
O -0.289 -0.951 2.951

Structure: OC[C@@]12CCCO[C@@H]1[C@@H](O[C@@H]1CCCCSC1)CCC2

34
C10H16N2O5S
N -0.112 -0.323 4.298
O -2.715 0.277 0.413
C -1.350 -0.165 -1.565
H -0.260 -2.684 -0.986
C 0.080 0.001 -2.073
C -1.465 0.515 -0.213
H -1.814 -1.931 -2.659
H 2.829 2.256 1.095
H 2.062 -0.982 0.376
H -2.930 -1.569 -1.345
H -0.373 -0.991 0.889
C -2.549 0.332 1.833
C -1.875 -1.598 -1.615
H -2.794 -0.642 2.255
H 3.876 0.833 1.420
C 3.609 1.609 0.708
N -1.209 -2.508 -0.683
H -0.917 1.755 2.078
S 3.045 0.855 -0.783
O 4.044 -0.062 -1.242
C -0.434 0.095 0.825
H 0.380 1.047 -2.088
C 1.635 -0.169 -0.219
H -1.692 -3.396 -0.676
H 4.490 2.182 0.426
C -0.539 0.127 3.322
H -1.323 1.594 -0.368
H 0.168 -0.397 -3.082
C -1.069 0.675 2.080
H -1.970 0.404 -2.266
H -3.215 1.084 2.252
O 2.542 1.876 -1.656
O 0.830 0.673 0.545
O 1.016 -0.774 -1.294

Structure: CS(=O)(=O)[C@@H]1OC[C@@H](CN)[C@H]2OC[C@@H](C#N)[C@@H]2O1

34
C10H16N2O5S
H -1.122 1.918 0.296
H -0.384 -1.291 3.868
C -0.235 -2.322 -0.797
S -0.511 0.907 3.038
O -0.301 -0.579 0.936
H 3.300 0.975 -2.043
O 0.430 1.406 3.995
C -1.383 -2.807 -0.035
O 0.846 1.468 0.821
C -1.194 -0.603 3.642
C 0.184 -0.907 -0.356
H 1.528 2.670 -2.247
H -1.721 -0.330 4.555
C 0.002 1.395 -1.490
H -1.872 -1.016 2.902
C 0.476 0.378 1.582
H 0.129 3.080 -0.149
H 0.010 -2.757 -2.951
H 1.266 -0.802 -0.412
O -0.249 -0.764 -2.607
C -0.115 2.021 -0.103
C 1.363 1.589 -2.158
C -0.479 -0.040 -1.416
N 2.463 0.897 -1.483
H 0.580 -3.031 -0.668
O -1.580 1.742 2.572
H 2.654 1.336 -0.593
H 1.406 -0.041 1.977
N -2.299 -3.189 0.559
C -0.577 -2.113 -2.302
H 1.295 1.187 -3.168
H -1.555 -0.030 -1.182
H -1.640 -2.293 -2.474
H -0.714 1.942 -2.112

Structure: CS(=O)(=O)[C@@H]1OC[C@@H](CN)[C@H]2OC[C@H](C#N)[C@@H]2O1